Calculated enthalpies of isomers (isolated molecules, 298.15 K):

C10H13N6O2P (±0.013 eV):

| isomer | relative enthalpy (eV) |
| --- | --- |
| CP(C)c1cnc(C/C(=N\O)n2cnnc2O)cn1 | 0.000 |
| CP(C)c1cnc(C/C(=N/O)n2cnnc2O)cn1 | 0.063 |

C10H12O2S (±0.02 eV):

| isomer | relative enthalpy (eV) |
| --- | --- |
| CS(=O)(=O)[C@H]1C[C@@H]1c1ccccc1 | 0.000 |
| CO/C=C/c1cccc([S@](C)=O)c1 | 0.697 |

C4H9NO2Si (±0.016 eV):

| isomer | relative enthalpy (eV) |
| --- | --- |
| C=CCN([SiH3])C(=O)O | 0.000 |
| O=CCNC(=O)C[SiH3] | 0.586 |
| C=CN[C@H]([SiH3])C(=O)O | 0.980 |
| NC(=O)C[SiH2][C@H]1CO1 | 1.202 |
| O=CCN(C=O)C[SiH3] | 1.263 |
| NCC(=O)CC(=O)[SiH3] | 1.431 |
| COC[C@](O)([SiH3])C#N | 1.959 |
| C=CC[SiH2]C[N+](=O)[O-] | 3.645 |

C11H11NO2 (±0.01 eV):

| isomer | relative enthalpy (eV) |
| --- | --- |
| O=[N+]([O-])/C=C/C=C/Cc1ccccc1 | 0.000 |
| O=[N+]([O-])/C=C/C=C\Cc1ccccc1 | 0.077 |
| O=[N+]([O-])/C=C\C=C\Cc1ccccc1 | 0.109 |
| O=[N+]([O-])/C=C\C=C/Cc1ccccc1 | 0.197 |

C10H9N (±0.02 eV):

| isomer | relative enthalpy (eV) |
| --- | --- |
| C=Cc1c[nH]c2ccccc12 | 0.000 |
| N#CC/C=C/c1ccccc1 | 0.345 |
| C=Cc1cccnc1C#CC | 1.844 |
| C#Cc1cncc(C2CC2)c1 | 2.319 |

C10H17N (±0.009 eV):

| isomer | relative enthalpy (eV) |
| --- | --- |
| CC(C)(C)[C@H]1CC[C@@H](C#N)C1 | 0.000 |
| CC(C)(C)[C@H]1CC[C@H](C#N)C1 | 0.011 |